Electron affinities of radicals, computed (isolated molecules, 298.15 K, machine-learned potential, ±2 kJ/mol):

| radical | anion | electron affinity (kJ/mol) |
| --- | --- | --- |
| CN(C)c1nc([O])cs1 | CN(C)c1nc([O-])cs1 | 175.6 |
| CN(C)c1nc([S])cs1 | CN(C)c1nc([S-])cs1 | 207.1 |
| [CH2]S(=O)(=O)c1csc(N(C)C)n1 | [CH2-]S(=O)(=O)c1csc(N(C)C)n1 | 223.0 |
| [CH2]C(=O)c1nc(C(=O)OC)cs1 | [CH2-]C(=O)c1nc(C(=O)OC)cs1 | 242.9 |
| COC(=O)c1csc(C([NH])=O)n1 | COC(=O)c1csc(C([NH-])=O)n1 | 335.5 |